# Geometry of N#C[C@@H]1CCC[C@H](C(N)=O)C1, C8H12N2O, computed (gas phase, Å, at the energy minimum)

23
C8H12N2O
N -2.24 -3.41 0.95
C -1.75 -2.36 0.89
C -1.13 -1.03 0.81
C -2.07 -0.05 0.11
C -1.42 1.33 0.03
C -0.07 1.26 -0.68
C 0.87 0.27 0.01
C 2.16 0.17 -0.78
N 3.28 0.60 -0.14
O 2.18 -0.26 -1.91
C 0.22 -1.12 0.09
H -0.97 -0.69 1.84
H -3.02 0.00 0.64
H -2.28 -0.42 -0.90
H -1.29 1.73 1.04
H -2.08 2.02 -0.50
H -0.20 0.94 -1.71
H 0.39 2.25 -0.71
H 1.08 0.62 1.03
H 3.26 0.92 0.81
H 4.15 0.54 -0.62
H 0.87 -1.81 0.62
H 0.08 -1.49 -0.92

Rotational constants (GHz): 1.879, 0.677, 0.560